Proton affinities, computed (isolated molecules, 298.15 K, ±1.9 kJ/mol)

O=C(C(F)F)C1CC1:

{"ion_formed": "[OH+]=C(C(F)F)C1CC1", "atom": "O", "proton_affinity_kj_per_mol": 801}

O=C(C1CC1)C1CO1:

{"ion_formed": "[OH+]=C(C1CC1)C1CO1", "atom": "O", "proton_affinity_kj_per_mol": 859}
{"ion_formed": "O=C(C1CC1)C1C[OH+]1", "atom": "O", "proton_affinity_kj_per_mol": 821}

O=C(CCO)C1CC1:

{"ion_formed": "OCCC(=[OH+])C1CC1", "atom": "O", "proton_affinity_kj_per_mol": 889}

O=C(CCl)C1CC1:

{"ion_formed": "[OH+]=C(CCl)C1CC1", "atom": "O", "proton_affinity_kj_per_mol": 844}

O=C(CF)C1CC1:

{"ion_formed": "[OH+]=C(CF)C1CC1", "atom": "O", "proton_affinity_kj_per_mol": 837}

O=C(Oc1ccccc1)C1CC1:

{"ion_formed": "[OH+]=C(Oc1ccccc1)C1CC1", "atom": "O", "proton_affinity_kj_per_mol": 860}

O=C([SiH3])C1CC1:

{"ion_formed": "[OH+]=C([SiH3])C1CC1", "atom": "O", "proton_affinity_kj_per_mol": 850}

O=C(c1ccc(C(F)(F)F)cc1)C1CC1:

{"ion_formed": "[OH+]=C(c1ccc(C(F)(F)F)cc1)C1CC1", "atom": "O", "proton_affinity_kj_per_mol": 853}